## Conformers, calculated (gas phase, atoms numbered as in the SMILES, hydrogens last, ±0.4 kJ/mol)

### N#C[C@H]1CC[C@H](/N=C\[C@@H]2CCC[C@H]3NCCC[C@H]3C2)C1

| conformer | shape | ΔE (kJ/mol) |
| --- | --- | --- |
| 1 | C5-C6-N7-C8 125°; N7-C8-C9-C10 -151°; C12 on C13 axial; C19 on C18 equatorial | 0.00 |
| 2 | C5-C6-N7-C8 141°; N7-C8-C9-C10 -87°; C12 on C13 axial; C19 on C18 equatorial | 3.19 |
| 3 | C5-C6-N7-C8 157°; N7-C8-C9-C10 -103°; C12 on C13 axial; C19 on C18 equatorial | 3.30 |
| 4 | C5-C6-N7-C8 131°; N7-C8-C9-C10 56°; C12 on C13 axial; C19 on C18 equatorial | 8.68 |
| 5 | C5-C6-N7-C8 130°; N7-C8-C9-C10 -159° | 9.32 |

### N#C[C@H]1CC[C@@H](/N=C/[C@H]2CCC[C@H]3NCCC[C@H]3C2)C1

| conformer | shape | ΔE (kJ/mol) |
| --- | --- | --- |
| 1 | C5-C6-N7-C8 -127°; N7-C8-C9-C10 114°; C12 on C13 equatorial; C19 on C18 axial | 0.00 |
| 2 | C5-C6-N7-C8 -126°; N7-C8-C9-C10 -5°; C12 on C13 equatorial; C19 on C18 axial | 0.37 |
| 3 | C5-C6-N7-C8 -126°; N7-C8-C9-C10 -124°; C12 on C13 equatorial; C19 on C18 axial | 1.10 |
| 4 | C5-C6-N7-C8 -120°; N7-C8-C9-C10 -3°; C12 on C13 equatorial; C19 on C18 axial | 1.60 |
| 5 | C5-C6-N7-C8 -119°; N7-C8-C9-C10 -120°; C12 on C13 equatorial; C19 on C18 axial | 2.74 |

### N#C[C@H]1CC[C@](NS(=O)(=O)c2nnns2)(C(=O)O)[C@@H]2CCOC[C@H]12

| conformer | shape | ΔE (kJ/mol) |
| --- | --- | --- |
| 1 | C5-C6-N7-S8 -70°; C6-N7-S8-O9 -9°; N7-S8-C11-N12 -77°; C5-C6-C16-O17 -19°; C6-C16-O18-H31 180°; C2 on C3 equatorial; N7 on C6 axial; C16 on C6 equatorial; C20 on C19 axial; C23 on C24 equatorial; C6 on C19 equatorial; C3 on C24 axial | 0.00 |
| 2 | C5-C6-N7-S8 -77°; C6-N7-S8-O9 150°; N7-S8-C11-N12 -44°; C5-C6-C16-O17 -18°; C6-C16-O18-H31 177°; C2 on C3 equatorial; N7 on C6 axial; C16 on C6 equatorial; C20 on C19 axial; C23 on C24 equatorial; C6 on C19 equatorial; C3 on C24 axial | 4.06 |
| 3 | C5-C6-N7-S8 -168°; C6-N7-S8-O9 145°; N7-S8-C11-N12 77°; C5-C6-C16-O17 -104°; C6-C16-O18-H31 -180°; C2 on C3 equatorial; N7 on C6 axial; C16 on C6 equatorial; C20 on C19 axial; C23 on C24 equatorial; C6 on C19 equatorial; C3 on C24 axial | 7.80 |
| 4 | C5-C6-N7-S8 163°; C6-N7-S8-O9 154°; N7-S8-C11-N12 -52°; C5-C6-C16-O17 -11°; C6-C16-O18-H31 -6°; C2 on C3 equatorial; N7 on C6 axial; C16 on C6 equatorial; C20 on C19 axial; C23 on C24 equatorial; C6 on C19 equatorial; C3 on C24 axial; hydrogen bond O18-H···O10 1.80 Å | 13.01 |
| 5 | C5-C6-N7-S8 -43°; C6-N7-S8-O9 58°; N7-S8-C11-N12 66°; C5-C6-C16-O17 151°; C6-C16-O18-H31 -180° | 18.03 |

### N#C[C@H]1CC[C@@](Nc2ccc(C=O)c([N+](=O)[O-])c2Cl)(C(=O)O)C1

| conformer | shape | ΔE (kJ/mol) |
| --- | --- | --- |
| 1 | C5-C6-N7-C8 72°; C6-N7-C8-C9 -12°; C10-C11-C12-O13 1°; C11-C14-N15-O16 -91°; C5-C6-C20-O21 19° | 0.00 |
| 2 | C5-C6-N7-C8 173°; C6-N7-C8-C9 9°; C10-C11-C12-O13 0°; C11-C14-N15-O16 91°; C5-C6-C20-O21 98° | 0.67 |
| 3 | C5-C6-N7-C8 69°; C6-N7-C8-C9 -12°; C10-C11-C12-O13 -1°; C11-C14-N15-O16 -89°; C5-C6-C20-O21 -143° | 2.64 |
| 4 | C5-C6-N7-C8 173°; C6-N7-C8-C9 9°; C10-C11-C12-O13 -180°; C11-C14-N15-O16 -91°; C5-C6-C20-O21 99° | 3.68 |
| 5 | C5-C6-N7-C8 173°; C6-N7-C8-C9 14°; C10-C11-C12-O13 0°; C11-C14-N15-O16 -85°; C5-C6-C20-O21 -101° | 3.74 |

### N#C[C@@H]1CC[C@@H](OC(=O)n2nnc(CN)n2)CC1

| conformer | shape | ΔE (kJ/mol) |
| --- | --- | --- |
| 1 | C5-C6-O7-C8 -159°; C6-O7-C8-O9 1°; O7-C8-N10-N11 -1°; N12-C13-C14-N15 66°; C13-C14-N15-H27 60°; C2 on C3 equatorial; O7 on C6 equatorial | 0.00 |
| 2 | C5-C6-O7-C8 -81°; C6-O7-C8-O9 0°; O7-C8-N10-N11 -179°; N12-C13-C14-N15 -178°; C13-C14-N15-H27 59°; C2 on C3 equatorial; O7 on C6 equatorial | 2.52 |
| 3 | C5-C6-O7-C8 -157°; C6-O7-C8-O9 1°; O7-C8-N10-N11 -178°; N12-C13-C14-N15 -169°; C13-C14-N15-H27 60°; C2 on C3 equatorial; O7 on C6 equatorial | 2.74 |
| 4 | C5-C6-O7-C8 -82°; C6-O7-C8-O9 -2°; O7-C8-N10-N11 -3°; N12-C13-C14-N15 -55°; C13-C14-N15-H27 177°; C2 on C3 equatorial; O7 on C6 equatorial | 3.72 |
| 5 | C5-C6-O7-C8 -158°; C6-O7-C8-O9 2°; O7-C8-N10-N11 -177°; N12-C13-C14-N15 56°; C13-C14-N15-H27 -59°; C2 on C3 equatorial; O7 on C6 equatorial | 4.70 |

### N#C[C@@H]1CC[C@H](OCc2nnsn2)CC1

| conformer | shape | ΔE (kJ/mol) |
| --- | --- | --- |
| 1 | C5-C6-O7-C8 75°; C6-O7-C8-C9 72°; O7-C8-C9-N10 -96°; C2 on C3 axial; O7 on C6 equatorial | 0.00 |
| 2 | C5-C6-O7-C8 82°; C6-O7-C8-C9 77°; O7-C8-C9-N10 -92°; C2 on C3 equatorial; O7 on C6 axial | 0.29 |
| 3 | C5-C6-O7-C8 162°; C6-O7-C8-C9 -74°; O7-C8-C9-N10 -78°; C2 on C3 axial; O7 on C6 equatorial | 1.06 |
| 4 | C5-C6-O7-C8 137°; C6-O7-C8-C9 67°; O7-C8-C9-N10 -98°; C2 on C3 equatorial; O7 on C6 axial | 1.21 |
| 5 | C5-C6-O7-C8 79°; C6-O7-C8-C9 -174°; O7-C8-C9-N10 87°; C2 on C3 equatorial; O7 on C6 axial | 2.31 |